Electron affinities of radicals (calculated, isolated molecules, 298.15 K, machine-learned potential, ±0.5 kcal/mol)

radical	anion	electron affinity (kcal/mol)
[O]c1cscc1C1CC1	[O-]c1cscc1C1CC1	47.2
[S]c1ccsc1	[S-]c1ccsc1	52.2
[O]Cc1cscc1F	[O-]Cc1cscc1F	52.9
[O]Cc1cscc1Cl	[O-]Cc1cscc1Cl	53.4
[O]c1cscc1Cl	[O-]c1cscc1Cl	54.1
O=[N+]([O-])c1cscc1[S]	O=[N+]([O-])c1cscc1[S-]	64.5
[O]c1cscc1[N+](=O)[O-]	O=[N+]([O-])c1cscc1[O-]	65.4
[O]Cc1cscc1CO	[O-]Cc1cscc1CO	67.4